Conformers, computed (gas phase, atoms numbered as in the SMILES, hydrogens last, ±0.1 kcal/mol)

C[Si](C)(C)OB(OC(=O)O)[C@]1(S(C)(=O)=O)CCC[C@@H]2S[C@@H]21

conformer	shape	ΔE (kcal/mol)
1	C1-Si2-O5-B6 -42°; Si2-O5-B6-O7 0°; O5-B6-O7-C8 -10°; B6-O7-C8-O9 -23°; O7-C8-O10-H31 178°	0.00
2	C1-Si2-O5-B6 -79°; Si2-O5-B6-O7 16°; O5-B6-O7-C8 1°; B6-O7-C8-O9 2°; O7-C8-O10-H31 -180°	0.32
3	C1-Si2-O5-B6 52°; Si2-O5-B6-O7 31°; O5-B6-O7-C8 -17°; B6-O7-C8-O9 -19°; O7-C8-O10-H31 178°	0.54
4	C1-Si2-O5-B6 0°; Si2-O5-B6-O7 60°; O5-B6-O7-C8 4°; B6-O7-C8-O9 -2°; O7-C8-O10-H31 180°	1.45
5	C1-Si2-O5-B6 -159°; Si2-O5-B6-O7 -43°; O5-B6-O7-C8 16°; B6-O7-C8-O9 21°; O7-C8-O10-H31 -178°	1.90

C[Si](C)(C)OC(=O)C1(OC(=O)c2nnno2)CC1

conformer	shape	ΔE (kcal/mol)
1	C1-Si2-O5-C6 -57°; Si2-O5-C6-O7 -8°; O5-C6-C8-O9 -3°; C6-C8-O9-C10 -70°; C8-O9-C10-O11 -3°	0.00
2	C1-Si2-O5-C6 -179°; Si2-O5-C6-O7 -3°; O5-C6-C8-O9 -180°; C6-C8-O9-C10 70°; C8-O9-C10-O11 6°	0.36

C[Si](C)(C)OC(=O)C1CNNC1

conformer	shape	ΔE (kcal/mol)
1	C1-Si2-O5-C6 61°; Si2-O5-C6-O7 4°; O5-C6-C8-C9 -167°	0.00
2	C1-Si2-O5-C6 -179°; Si2-O5-C6-O7 -3°; O5-C6-C8-C9 48°	0.12
3	C1-Si2-O5-C6 -179°; Si2-O5-C6-O7 -2°; O5-C6-C8-C9 145°	0.29
4	C1-Si2-O5-C6 -62°; Si2-O5-C6-O7 3°; O5-C6-C8-C9 -26°	4.94

C[Si](C)(C)OC(=O)[C@H]1CSC[C@]2(OC(F)(F)F)CSCO[C@H]12

conformer	shape	ΔE (kcal/mol)
1	C1-Si2-O5-C6 61°; Si2-O5-C6-O7 1°; O5-C6-C8-C9 63°; C11-C12-O13-C14 -74°; C12-O13-C14-F15 38°	0.00
2	C1-Si2-O5-C6 177°; Si2-O5-C6-O7 4°; O5-C6-C8-C9 29°; C11-C12-O13-C14 -149°; C12-O13-C14-F15 -169°	1.08
3	C1-Si2-O5-C6 -61°; Si2-O5-C6-O7 0°; O5-C6-C8-C9 -152°; C11-C12-O13-C14 -74°; C12-O13-C14-F15 159°	1.37
4	C1-Si2-O5-C6 -177°; Si2-O5-C6-O7 -3°; O5-C6-C8-C9 100°; C11-C12-O13-C14 -52°; C12-O13-C14-F15 -160°	2.06

C[Si](C)(C)OC(=O)[C@H]1CSC[C@]2(OC(F)(F)F)CSCO[C@@H]12

conformer	shape	ΔE (kcal/mol)
1	C1-Si2-O5-C6 60°; Si2-O5-C6-O7 1°; O5-C6-C8-C9 179°; C11-C12-O13-C14 -69°; C12-O13-C14-F15 167°; C6 on C8 axial; O13 on C12 axial; C18 on C12 equatorial; O21 on C22 equatorial; C11 on C12 equatorial; O13 on C12 axial; C8 on C22 equatorial	0.00
2	C1-Si2-O5-C6 -67°; Si2-O5-C6-O7 13°; O5-C6-C8-C9 23°; C11-C12-O13-C14 -59°; C12-O13-C14-F15 -54°; C6 on C8 axial; O13 on C12 axial; C18 on C12 equatorial; O21 on C22 equatorial; C11 on C12 equatorial; O13 on C12 axial; C8 on C22 equatorial	1.71
3	C1-Si2-O5-C6 60°; Si2-O5-C6-O7 4°; O5-C6-C8-C9 156°; C11-C12-O13-C14 -69°; C12-O13-C14-F15 -76°	2.27
4	C1-Si2-O5-C6 -60°; Si2-O5-C6-O7 -10°; O5-C6-C8-C9 167°; C11-C12-O13-C14 -71°; C12-O13-C14-F15 40°	3.03
5	C1-Si2-O5-C6 -66°; Si2-O5-C6-O7 11°; O5-C6-C8-C9 -28°; C11-C12-O13-C14 -71°; C12-O13-C14-F15 -81°	3.50

C[Si](C)(C)OC(=O)[C@H]1CSC[C@@]2(OC(F)(F)F)CSCO[C@H]12

conformer	shape	ΔE (kcal/mol)
1	C1-Si2-O5-C6 -178°; Si2-O5-C6-O7 -1°; O5-C6-C8-C9 61°; C11-C12-O13-C14 46°; C12-O13-C14-F15 -78°	0.00
2	C1-Si2-O5-C6 66°; Si2-O5-C6-O7 -10°; O5-C6-C8-C9 122°; C11-C12-O13-C14 152°; C12-O13-C14-F15 -60°; C6 on C8 equatorial; O13 on C12 axial; C18 on C12 equatorial; O21 on C22 equatorial; C11 on C12 equatorial; O13 on C12 axial; C8 on C22 equatorial	0.42
3	C1-Si2-O5-C6 -60°; Si2-O5-C6-O7 -4°; O5-C6-C8-C9 109°; C11-C12-O13-C14 76°; C12-O13-C14-F15 -41°	0.95
4	C1-Si2-O5-C6 62°; Si2-O5-C6-O7 -1°; O5-C6-C8-C9 62°; C11-C12-O13-C14 78°; C12-O13-C14-F15 77°	0.97
5	C1-Si2-O5-C6 178°; Si2-O5-C6-O7 7°; O5-C6-C8-C9 -70°; C11-C12-O13-C14 76°; C12-O13-C14-F15 81°	1.01